Computed bond dissociation enthalpy by substituent (gas phase, 298.15 K, from a machine-learned potential, ±1.9 kJ/mol):

substituent	molecule	product	bond dissociation enthalpy (kJ/mol)
amino	BCN	[BH]CN + [H]	436.6
4-cyanophenyl	BCc1ccc(C#N)cc1	[BH]Cc1ccc(C#N)cc1 + [H]	438.8
chloromethyl	BCCCl	[BH]CCCl + [H]	436.0
4-aminophenyl	BCc1ccc(N)cc1	[BH]Cc1ccc(N)cc1 + [H]	438.4
ethyl	BCCC	[BH]CCC + [H]	437.7

substituent	molecule	product	bond dissociation enthalpy (kJ/mol)
mercapto	NC(CS)CC(=O)O	NC([CH]S)CC(=O)O + [H]	391.1
fluoro	NC(CF)CC(=O)O	NC([CH]F)CC(=O)O + [H]	424.2
amino	NCC(N)CC(=O)O	N[CH]C(N)CC(=O)O + [H]	388.0
phenyl	NC(CC(=O)O)Cc1ccccc1	NC([CH]c1ccccc1)CC(=O)O + [H]	377.7
hydroxy	NC(CO)CC(=O)O	NC([CH]O)CC(=O)O + [H]	395.3

substituent	molecule	product	bond dissociation enthalpy (kJ/mol)
carboxy	CC(=O)OC(CC#N)C(=O)O	CC(=O)OC([CH]C#N)C(=O)O + [H]	395.9
methyl	CC(=O)OC(C)CC#N	CC(=O)OC(C)[CH]C#N + [H]	396.1
dimethylamino	CC(=O)OC(CC#N)N(C)C	CC(=O)OC([CH]C#N)N(C)C + [H]	391.9
cyclopropyl	CC(=O)OC(CC#N)C1CC1	CC(=O)OC([CH]C#N)C1CC1 + [H]	396.6
2-furyl	CC(=O)OC(CC#N)c1ccco1	CC(=O)OC([CH]C#N)c1ccco1 + [H]	400.4